Computed enthalpies of isomers (isolated molecules, 298.15 K)

C10H20 (±0.8 kJ/mol)

isomer: ΔH relative to the lowest isomer listed (kJ/mol)
- CC[C@H]1CC[C@H](CC)CC1: 0.0
- CC[C@H]1CC[C@@H](CC)CC1: 7.2

C8H8F2O2 (±0.9 kJ/mol)

- CC#C[C@@H]1C(=O)OC[C@H]1C(F)F: 0.0
- CC#C[C@@H]1C(=O)OC[C@@H]1C(F)F: 1.8

C10H11FO (±0.9 kJ/mol)

- COc1cccc(/C=C/CF)c1: 0.0
- COc1cccc(/C=C\CF)c1: 6.3

C11H10FNO2 (±1 kJ/mol)

- C[C@@H]1C(=O)NC(=O)[C@H]1c1ccc(F)cc1: 0.0
- C[C@@H]1C(=O)NC(=O)[C@@H]1c1ccc(F)cc1: 5.4

C10H13F3 (±2 kJ/mol)

- CC(C)[C@H]1C=C[C@@H](C(F)(F)F)C=C1: 0.0
- C=C(C)[C@@H]1CCC=C[C@H]1C(F)(F)F: 9.5
- C=CC[C@@H]1CCC=C[C@H]1C(F)(F)F: 17.8

C13H12N2O4S (±1.3 kJ/mol)

- CC(=O)c1ncc(/C=N/c2ccccc2S(C)(=O)=O)o1: 0.0
- CC(=O)c1ncc(/C=N\c2ccccc2S(C)(=O)=O)o1: 2.1

C10H17F3N2O3 (±1.2 kJ/mol)

- C[C@@]12CCCO[C@@H]1[C@@](COC(F)(F)F)(NN)OC2: 0.0
- C[C@@]12CCCO[C@@H]1[C@](COC(F)(F)F)(NN)OC2: 6.0
- C[C@@]12CCCO[C@H]1[C@@](COC(F)(F)F)(NN)OC2: 20.6
- C[C@@]12CCCO[C@H]1[C@](COC(F)(F)F)(NN)OC2: 28.5

C7H9NO2 (±0.8 kJ/mol)

- CC(=O)N/C=C/C=C/C=O: 0.0
- CC(=O)N/C=C\C=C\C=O: 3.8
- CC(=O)N/C=C/C=C\C=O: 6.2
- CC(=O)N/C=C\C=C/C=O: 15.4